Reaction enthalpies from bond strengths (computed, isolated molecules, 298.15 K, bond dissociation enthalpies in kJ/mol, from a machine-learned potential, ±1.9 kJ/mol)

NC1CCC1S + chloromethane, CCl → CC1CCC1S + NCl
Broken: C-N in NC1CCC1S 373.5, C-Cl in chloromethane, CCl 349.7
Formed: C-C in CC1CCC1S 381.2, N-Cl in NCl 256.4
ΔH = 723.2 - 637.6 = 85.6 kJ/mol